Reaction enthalpies from bond strengths (computed, gas phase, 298.15 K, bond dissociation enthalpies in kcal/mol, from a machine-learned potential, ±0.6 kcal/mol)

CC(=O)C(N)C(=O)OCC(C)C + chlorine, ClCl → CC(C)Cl + CC(=O)C(N)C(=O)OCCl
Broken: C-C in CC(=O)C(N)C(=O)OCC(C)C 89.5, Cl-Cl in chlorine, ClCl 57.8
Formed: C-Cl in CC(C)Cl 85.3, C-Cl in CC(=O)C(N)C(=O)OCCl 83.0
ΔH = 147.3 - 168.3 = -21.0 kcal/mol

CC(=O)C(N)C(=O)OCC(F)(F)F + hydrogen, [H][H] → CC(=O)CC(=O)OCC(F)(F)F + ammonia, N
Broken: C-N in CC(=O)C(N)C(=O)OCC(F)(F)F 78.6, H-H in hydrogen, [H][H] 104.1
Formed: C-H in CC(=O)CC(=O)OCC(F)(F)F 92.8, N-H in ammonia, N 107.2
ΔH = 182.7 - 200.0 = -17.3 kcal/mol

CC(=O)C(N)C(=O)OCC1CC1 + hydrogen peroxide, OO → CC(=O)C(N)C(=O)O + OOCC1CC1
Broken: C-O in CC(=O)C(N)C(=O)OCC1CC1 100.6, O-O in hydrogen peroxide, OO 50.1
Formed: C-O in CC(=O)C(N)C(=O)O 112.3, O-O in OOCC1CC1 43.7
ΔH = 150.7 - 156.0 = -5.3 kcal/mol

CC(=O)C(N)C(=O)OCN + hydrogen sulfide, S → NS + CC(=O)CC(=O)OCN
Broken: N-C in CC(=O)C(N)C(=O)OCN 79.1, S-H in hydrogen sulfide, S 90.9
Formed: N-S in NS 66.6, C-H in CC(=O)CC(=O)OCN 92.1
ΔH = 170.0 - 158.7 = 11.3 kcal/mol

CC(=O)COC(=O)C(N)C#N + hydrogen fluoride, F → NF + CC(=O)COC(=O)CC#N
Broken: N-C in CC(=O)COC(=O)C(N)C#N 75.3, F-H in hydrogen fluoride, F 136.3
Formed: N-F in NF 69.7, C-H in CC(=O)COC(=O)CC#N 91.3
ΔH = 211.6 - 161.0 = 50.6 kcal/mol